Bond lengths and angles of C[C@H]1OC[C@H]([C@H](C)Nc2nc3c([nH]2)C[C@H](OC(F)(F)F)N3)S1, computed (gas phase, atoms numbered as in the SMILES, hydrogens last)

| bond | length (Å) |
| --- | --- |
| C1-C2 | 1.512 |
| C2-O3 | 1.418 |
| O3-C4 | 1.426 |
| C4-C5 | 1.516 |
| C5-C6 | 1.539 |
| C6-C7 | 1.518 |
| C6-N8 | 1.459 |
| N8-C9 | 1.380 |
| C9:N10 | 1.322 |
| N10:C11 | 1.367 |
| C11:C12 | 1.352 |
| C12:N13 | 1.395 |
| C12-C14 | 1.491 |
| C14-C15 | 1.547 |
| C15-O16 | 1.436 |
| O16-C17 | 1.336 |
| C17-F18 | 1.341 |
| C17-F19 | 1.319 |
| C17-F20 | 1.341 |
| C15-N21 | 1.458 |
| C5-S22 | 1.816 |
| S22-C2 | 1.849 |
| N13:C9 | 1.368 |
| N21-C11 | 1.405 |

| angle | value (degrees) |
| --- | --- |
| C1-C2-O3 | 112.1 |
| C1-C2-S22 | 111.2 |
| O3-C2-S22 | 106.9 |
| C2-O3-C4 | 109.8 |
| O3-C4-C5 | 106.1 |
| C4-C5-C6 | 114.0 |
| C4-C5-S22 | 102.1 |
| C6-C5-S22 | 111.2 |
| C5-C6-C7 | 110.6 |
| C5-C6-N8 | 110.9 |
| C7-C6-N8 | 110.0 |
| C6-N8-C9 | 119.5 |
| N8-C9-N10 | 123.4 |
| N8-C9-N13 | 122.4 |